## Deprotonation enthalpies, computed (gas phase, 298.15 K, machine-learned potential, ±0.5 kcal/mol)

### CC(C)(C)COCC#N

ion formed: atom | deprotonation enthalpy (kcal/mol)
- CC(C)(C)CO[CH-]C#N: C | 372.9

### CC(C)(C)COCC(=O)O

- CC(C)(C)COCC(=O)[O-]: O | 339.4
- CC(C)(C)CO[CH-]C(=O)O: C | 366.9